Deprotonation enthalpies, computed (gas phase, 298.15 K, machine-learned potential, ±0.5 kcal/mol):

**Fc1[nH]ncc1C(F)F**

ion formed,atom,deprotonation enthalpy (kcal/mol)
Fc1[n-]ncc1C(F)F,N,332.8

**N#CN1CCOC(CO)C1**

ion formed,atom,deprotonation enthalpy (kcal/mol)
N#CN1CCOC(C[O-])C1,O,363.8

**C=COc1cc(C(=O)O)cnc1Br**

ion formed,atom,deprotonation enthalpy (kcal/mol)
C=COc1cc(C(=O)[O-])cnc1Br,O,328.9

**NCNC(=O)C(N)S**

ion formed,atom,deprotonation enthalpy (kcal/mol)
NCNC(=O)C(N)[S-],S,337.6
NC[N-]C(=O)C(N)S,N,348.2
NCNC(=O)[C-](N)S,C,363.4
[NH-]CNC(=O)C(N)S,N,380.7

**NC(=O)C1CC(CO)OC1=O**

ion formed,atom,deprotonation enthalpy (kcal/mol)
NC(=O)[C-]1CC(CO)OC1=O,C,338.6
[NH-]C(=O)C1CC(CO)OC1=O,N,349.1
NC(=O)C1CC(C[O-])OC1=O,O,357.9

**CN(C)c1nc[nH]n1**

ion formed,atom,deprotonation enthalpy (kcal/mol)
CN(C)c1nc[n-]n1,N,345.7

**C#Cc1cccnc1C=O**

ion formed,atom,deprotonation enthalpy (kcal/mol)
[C-]#Cc1cccnc1C=O,C,360.5

**C=C(C)C(N)(O)Cc1ccccc1**

ion formed,atom,deprotonation enthalpy (kcal/mol)
C=C(C)C(N)([O-])Cc1ccccc1,O,361.6
C=C(C)C([NH-])(O)Cc1ccccc1,N,376.0

**CN(C)c1ccc(CO)cc1**

ion formed,atom,deprotonation enthalpy (kcal/mol)
CN(C)c1ccc(C[O-])cc1,O,371.3